A distorted molecule, computed positions (Å) and forces (eV/Å, ±0.009). Atoms in the order of the SMILES, hydrogens last

CC/C=C\[C@H](O)C=O:

Energy above the relaxed shape: 8.158 eV

18
positions, forces
C -0.077 -1.065 2.079 6.038 2.087 7.791
C 1.263 -0.651 1.232 -13.983 -2.246 -5.058
C 0.971 0.679 0.798 -1.788 2.272 -6.918
C 0.361 1.070 -0.527 3.646 2.458 5.529
C -0.105 0.223 -1.635 -2.064 -0.867 6.651
O 0.144 0.695 -2.730 1.955 3.394 -12.020
C -1.480 0.145 -1.467 -11.190 4.500 -3.063
O -2.284 0.677 -2.469 3.829 -3.029 4.311
H -1.081 -0.744 2.013 -0.681 0.274 -1.264
H 0.137 -1.935 2.781 -0.796 0.512 -1.518
H 0.353 -0.181 3.099 -1.969 -2.032 -1.860
H 0.707 -1.446 0.487 3.069 1.645 -0.123
H 2.149 -0.814 1.450 7.675 -2.194 3.052
H 1.399 1.480 1.339 0.130 0.844 0.573
H 0.429 2.239 -0.798 -0.518 -2.865 0.721
H -0.040 -0.765 -1.318 2.395 -3.397 -0.044
H -0.692 0.830 -3.492 2.470 -0.889 4.133
H -2.163 -0.032 -0.567 1.780 -0.467 -0.894